## Tautomeric equilibria, calculated (gas phase, 298.15 K, ±0.5 kcal/mol)

tautomer A: tautomer B | ΔH (A to B) (kcal/mol) | ΔG (A to B) (kcal/mol) | B at equilibrium (%)
- C[Si](C)(C)c1cc[nH]c(=O)c1: C[Si](C)(C)c1ccnc(O)c1 | -0.6 | -0.4 | 67
- C=C(O)N=c1[nH]cccc1C1CO1: CC(=O)Nc1ncccc1C1CO1 | -29.7 | -30.4 | >99
- CC(=O)N=c1[nH]cccc1C1CO1: CC(=O)Nc1ncccc1C1CO1 | -4.4 | -4.6 | >99
- C=C(O)Nc1ncccc1C1CO1: CC(=O)Nc1ncccc1C1CO1 | -19.3 | -20.1 | >99
- CC(O)=Nc1ncccc1C1CO1: CC(=O)Nc1ncccc1C1CO1 | -2.8 | -3.4 | >99
- COC(O)=C1C=C(F)N=N1: COC(=O)c1cc(F)[nH]n1 | -25.6 | -26.0 | >99
- COC(=O)C1C=C(F)N=N1: COC(=O)c1cc(F)[nH]n1 | -27.0 | -26.7 | >99
- COC(=O)c1cc(F)n[nH]1: COC(=O)c1cc(F)[nH]n1 | 5.8 | 5.7 | <1
- O=C(C=C(O)O)c1ncon1: O=C(O)CC(=O)c1ncon1 | -3.6 | -4.8 | >99
- O=C(O)C=C(O)c1ncon1: O=C(O)CC(=O)c1ncon1 | 4.1 | 2.9 | <1
- N#CC=C(O)Nc1cccc(C(N)=O)c1: N#CCC(=O)Nc1cccc(C(N)=O)c1 | -15.4 | -15.7 | >99
- N#CCC(=O)Nc1cccc(C(=N)O)c1: N#CCC(=O)Nc1cccc(C(N)=O)c1 | -11.8 | -12.1 | >99
- N#CCC(O)=Nc1cccc(C(N)=O)c1: N#CCC(=O)Nc1cccc(C(N)=O)c1 | -11.3 | -12.1 | >99
- N#CCC(O)=Nc1cccc(C(=N)O)c1: N#CCC(=O)Nc1cccc(C(N)=O)c1 | -24.2 | -25.0 | >99
- O=CC(=O)C=C(O)CC(F)F: O=CC(O)=CC(=O)CC(F)F | -0.5 | -0.5 | 69
- O=CC(=O)CC(=O)CC(F)F: O=CC(O)=CC(=O)CC(F)F | -4.5 | -3.6 | >99
- O=CC(=O)CC(O)=CC(F)F: O=CC(O)=CC(=O)CC(F)F | -14.0 | -13.3 | >99
- O=CC(O)=CC(O)=CC(F)F: O=CC(O)=CC(=O)CC(F)F | -9.2 | -9.3 | >99
- C=C(O)OCCC(=O)O: CC(=O)OCCC(=O)O | -25.4 | -27.1 | >99
- C=C(O)OCC=C(O)O: CC(=O)OCCC(=O)O | -50.8 | -51.1 | >99
- CC(=O)OCC=C(O)O: CC(=O)OCCC(=O)O | -19.5 | -20.8 | >99
- C=C(O)C(N=C(O)c1ccccc1)[N+](=O)[O-]: CC(=O)C(NC(=O)c1ccccc1)[N+](=O)[O-] | -22.4 | -23.7 | >99
- CC(O)=C(NC(=O)c1ccccc1)[N+](=O)[O-]: CC(=O)C(NC(=O)c1ccccc1)[N+](=O)[O-] | -3.3 | -4.4 | >99
- CC(=O)C(NC(=O)c1ccccc1)=[N+]([O-])O: CC(=O)C(NC(=O)c1ccccc1)[N+](=O)[O-] | -8.6 | -10.1 | >99
- CC(=O)C(N=C(O)c1ccccc1)=[N+]([O-])O: CC(=O)C(NC(=O)c1ccccc1)[N+](=O)[O-] | -11.0 | -12.8 | >99